Conformers, calculated (isolated molecules, atoms numbered as in the SMILES, hydrogens last, ±0.004 eV)

**CO[C@@](O)(CC=O)N(C)C**

conformer: shape | ΔE (eV)
1: C1-O2-C3-O4 58°; O2-C3-O4-H14 71°; O2-C3-C5-C6 -63°; C3-C5-C6-O7 -39°; O2-C3-N8-C9 173°; hydrogen bond O4-H···O7 1.90 Å | 0.000
2: C1-O2-C3-O4 55°; O2-C3-O4-H14 -83°; O2-C3-C5-C6 -54°; C3-C5-C6-O7 141°; O2-C3-N8-C9 -49° | 0.081
3: C1-O2-C3-O4 -180°; O2-C3-O4-H14 -32°; O2-C3-C5-C6 -41°; C3-C5-C6-O7 128°; O2-C3-N8-C9 59° | 0.090
4: C1-O2-C3-O4 -53°; O2-C3-O4-H14 162°; O2-C3-C5-C6 174°; C3-C5-C6-O7 65°; O2-C3-N8-C9 -61°; hydrogen bond O4-H···O7 2.02 Å | 0.109
5: C1-O2-C3-O4 -65°; O2-C3-O4-H14 -64°; O2-C3-C5-C6 -81°; C3-C5-C6-O7 130°; O2-C3-N8-C9 178° | 0.157

**C=CCNC(=O)NCN**

1: C1-C2-C3-N4 120°; C2-C3-N4-C5 81°; C3-N4-C5-O6 10°; N4-C5-N7-C8 -22°; C5-N7-C8-N9 75°; hydrogen bond N4-H···N9 2.13 Å | 0.000
2: C1-C2-C3-N4 -4°; C2-C3-N4-C5 95°; C3-N4-C5-O6 11°; N4-C5-N7-C8 -22°; C5-N7-C8-N9 75°; hydrogen bond N4-H···N9 2.12 Å | 0.007
3: C1-C2-C3-N4 120°; C2-C3-N4-C5 159°; C3-N4-C5-O6 -12°; N4-C5-N7-C8 170°; C5-N7-C8-N9 75° | 0.023
4: C1-C2-C3-N4 1°; C2-C3-N4-C5 85°; C3-N4-C5-O6 165°; N4-C5-N7-C8 -170°; C5-N7-C8-N9 70° | 0.027

**CS[C@@H]1C[C@@]2(O)CC[C@@](C)(S(C)(=O)=O)CC[C@H](Cl)[C@@H]2CCN1**

1: C1-S2-C3-C4 -62°; C4-C5-O6-H29 -46°; C8-C9-S11-C12 -68°; hydrogen bond O6-H···N22 1.94 Å | 0.000
2: C1-S2-C3-C4 63°; C4-C5-O6-H29 -48°; C8-C9-S11-C12 -176°; hydrogen bond O6-H···N22 1.91 Å | 0.012
3: C1-S2-C3-C4 63°; C4-C5-O6-H29 -48°; C8-C9-S11-C12 -163°; hydrogen bond O6-H···N22 1.98 Å | 0.026
4: C1-S2-C3-C4 64°; C4-C5-O6-H29 -47°; C8-C9-S11-C12 56°; hydrogen bond O6-H···N22 1.94 Å | 0.087
5: C1-S2-C3-C4 -63°; C4-C5-O6-H29 -46°; C8-C9-S11-C12 -163°; hydrogen bond O6-H···N22 2.00 Å | 0.094

**CS[C@@H]1C[C@@]2(O)CC[C@](C)(S(C)(=O)=O)CC[C@@H](Cl)[C@@H]2CCN1**

1: C1-S2-C3-C4 -161°; C4-C5-O6-H29 -51°; C8-C9-S11-C12 68°; hydrogen bond O6-H···N22 2.05 Å | 0.000
2: C1-S2-C3-C4 64°; C4-C5-O6-H29 -51°; C8-C9-S11-C12 67°; hydrogen bond O6-H···N22 1.99 Å | 0.001
3: C1-S2-C3-C4 -83°; C4-C5-O6-H29 -51°; C8-C9-S11-C12 67°; hydrogen bond O6-H···N22 2.03 Å | 0.009
4: C1-S2-C3-C4 -79°; C4-C5-O6-H29 -52°; C8-C9-S11-C12 173°; hydrogen bond O6-H···N22 2.03 Å | 0.058
5: C1-S2-C3-C4 -75°; C4-C5-O6-H29 47°; C8-C9-S11-C12 169° | 0.073

**CSc1nc(C(C)=O)co1**

1: C1-S2-C3-N4 0°; N4-C5-C6-C7 0° | 0.000
2: C1-S2-C3-N4 180°; N4-C5-C6-C7 0° | 0.074
3: C1-S2-C3-N4 0°; N4-C5-C6-C7 180° | 0.111
4: C1-S2-C3-N4 180°; N4-C5-C6-C7 179° | 0.222

17
CSc1nc(C(C)=O)co1 conformer 1, 0.000 eV
C -0.21 1.09 -2.94
S 0.17 2.44 -1.81
C 0.21 1.52 -0.35
N 0.02 0.25 -0.18
C 0.17 0.08 1.20
C 0.04 -1.23 1.87
C -0.27 -2.41 1.00
O 0.19 -1.32 3.08
C 0.45 1.27 1.77
O 0.48 2.22 0.78
H -0.26 1.54 -3.93
H -1.16 0.64 -2.68
H 0.58 0.35 -2.91
H 0.50 -2.52 0.24
H -0.34 -3.30 1.61
H -1.21 -2.23 0.47
H 0.64 1.60 2.78

17
CSc1nc(C(C)=O)co1 conformer 2, 0.074 eV
C 3.37 -0.74 1.33
S 2.75 -0.27 -0.29
C 1.06 -0.15 0.05
N 0.14 0.18 -0.80
C -1.04 0.13 -0.05
C -2.37 0.44 -0.61
C -2.42 0.82 -2.06
O -3.36 0.37 0.10
C -0.74 -0.22 1.22
O 0.61 -0.41 1.31
H 2.95 -1.69 1.65
H 3.17 0.03 2.07
H 4.45 -0.85 1.21
H -1.79 1.69 -2.23
H -2.01 0.01 -2.66
H -3.45 1.03 -2.34
H -1.32 -0.38 2.11

17
CSc1nc(C(C)=O)co1 conformer 3, 0.111 eV
C 3.50 0.01 -0.83
S 2.63 -1.56 -1.01
C 1.06 -1.01 -0.50
N 0.70 0.17 -0.13
C -0.66 0.03 0.16
C -1.50 1.15 0.63
C -2.95 0.83 0.90
O -1.04 2.26 0.79
C -1.02 -1.26 -0.06
O 0.08 -1.95 -0.49
H 3.05 0.76 -1.47
H 3.47 0.34 0.20
H 4.52 -0.19 -1.14
H -3.43 0.47 -0.00
H -3.45 1.73 1.25
H -3.03 0.05 1.66
H -1.93 -1.82 0.03

17
CSc1nc(C(C)=O)co1 conformer 4, 0.222 eV
C -2.92 -2.35 -0.45
S -1.46 -2.72 0.55
C -0.56 -1.26 0.32
N 0.60 -1.00 0.84
C 0.90 0.28 0.37
C 2.15 0.99 0.72
C 2.33 2.36 0.11
O 2.97 0.49 1.45
C -0.12 0.71 -0.42
O -1.07 -0.27 -0.46
H -2.65 -2.21 -1.49
H -3.44 -1.48 -0.07
H -3.55 -3.23 -0.36
H 2.33 2.29 -0.98
H 1.52 3.02 0.41
H 3.28 2.77 0.44
H -0.32 1.60 -0.98

**C=CO[C@@H](/C=C/Br)CCO**

1: C1-C2-O3-C4 -6°; C2-O3-C4-C5 79°; O3-C4-C5-C6 9°; O3-C4-C8-C9 60°; C4-C8-C9-O10 -77° | 0.000
2: C1-C2-O3-C4 -1°; C2-O3-C4-C5 77°; O3-C4-C5-C6 -136°; O3-C4-C8-C9 179°; C4-C8-C9-O10 -57° | 0.007
3: C1-C2-O3-C4 -8°; C2-O3-C4-C5 82°; O3-C4-C5-C6 2°; O3-C4-C8-C9 -63°; C4-C8-C9-O10 -77° | 0.032
4: C1-C2-O3-C4 -173°; C2-O3-C4-C5 75°; O3-C4-C5-C6 -124°; O3-C4-C8-C9 63°; C4-C8-C9-O10 62° | 0.033
5: C1-C2-O3-C4 0°; C2-O3-C4-C5 156°; O3-C4-C5-C6 -1°; O3-C4-C8-C9 -61°; C4-C8-C9-O10 -76° | 0.047